## Bonds broken and formed (calculated, gas phase, 298.15 K, bond dissociation enthalpies in kJ/mol, ±2 kJ/mol)

O=C(O)c1cncc(Cc2ccccc2)c1 + OO (hydrogen peroxide) → Oc1ccccc1 (phenol) + O=C(O)c1cncc(CO)c1
Broken: C-C in O=C(O)c1cncc(Cc2ccccc2)c1 381, O-O in OO (hydrogen peroxide) 210
Formed: C-O in Oc1ccccc1 (phenol) 466, C-O in O=C(O)c1cncc(CO)c1 340
ΔH = 591 - 806 = -215 kJ/mol

O=CCC(=O)c1ccc(C(F)(F)F)cc1 + CCl (chloromethane) → C (methane) + O=CC(Cl)C(=O)c1ccc(C(F)(F)F)cc1
Broken: H-C in O=CCC(=O)c1ccc(C(F)(F)F)cc1 377, C-Cl in CCl (chloromethane) 350
Formed: H-C in C (methane) 438, C-Cl in O=CC(Cl)C(=O)c1ccc(C(F)(F)F)cc1 290
ΔH = 727 - 728 = -1 kJ/mol

CSCN(C)C(=O)C[N+](=O)[O-] + O (water) → CSCN(C)C(=O)CO + O=[NH+][O-]
Broken: C-N in CSCN(C)C(=O)C[N+](=O)[O-] 228, O-H in O (water) 496
Formed: C-O in CSCN(C)C(=O)CO 390, N-H in O=[NH+][O-] 294
ΔH = 724 - 684 = 40 kJ/mol

CN(CC(F)(F)F)c1ncco1 + [H][H] (hydrogen) → CNCC(F)(F)F + c1cocn1
Broken: N-C in CN(CC(F)(F)F)c1ncco1 449, H-H in [H][H] (hydrogen) 435
Formed: N-H in CNCC(F)(F)F 399, C-H in c1cocn1 499
ΔH = 884 - 898 = -14 kJ/mol

NCC1CCCC1OP(=O)(O)O + O (water) → NO (hydroxylamine) + CC1CCCC1OP(=O)(O)O
Broken: N-C in NCC1CCCC1OP(=O)(O)O 391, O-H in O (water) 496
Formed: N-O in NO (hydroxylamine) 266, C-H in CC1CCCC1OP(=O)(O)O 427
ΔH = 887 - 693 = 194 kJ/mol

COP(OC)OCc1cccs1 + BrBr (bromine) → COP(OC)OCBr + Brc1cccs1 (2-bromothiophene)
Broken: C-C in COP(OC)OCc1cccs1 443, Br-Br in BrBr (bromine) 192
Formed: C-Br in COP(OC)OCBr 288, C-Br in Brc1cccs1 (2-bromothiophene) 350
ΔH = 635 - 638 = -3 kJ/mol